Effects of one substituent, calculated (gas phase, 298.15 K, machine-learned potential, ±0.6 kcal/mol)

Bond dissociation enthalpy:

{"substituent": "tert-butyl", "molecule": "CC(=O)Oc1ccc2cc(C(C)(C)C)oc2c1", "product": "CC(=O)Oc1c[c]c2cc(C(C)(C)C)oc2c1 + [H]", "bond_dissociation_enthalpy_kcal_per_mol": 113.6}
{"substituent": "isopropyl", "molecule": "CC(=O)Oc1ccc2cc(C(C)C)oc2c1", "product": "CC(=O)Oc1c[c]c2cc(C(C)C)oc2c1 + [H]", "bond_dissociation_enthalpy_kcal_per_mol": 113.6}
{"substituent": "cyclopropyl", "molecule": "CC(=O)Oc1ccc2cc(C3CC3)oc2c1", "product": "CC(=O)Oc1c[c]c2cc(C3CC3)oc2c1 + [H]", "bond_dissociation_enthalpy_kcal_per_mol": 113.6}
{"substituent": "hydroxymethyl", "molecule": "CC(=O)Oc1ccc2cc(CO)oc2c1", "product": "CC(=O)Oc1c[c]c2cc(CO)oc2c1 + [H]", "bond_dissociation_enthalpy_kcal_per_mol": 113.8}
{"substituent": "methylthio", "molecule": "CSc1cc2ccc(OC(C)=O)cc2o1", "product": "CSc1cc2[c]cc(OC(C)=O)cc2o1 + [H]", "bond_dissociation_enthalpy_kcal_per_mol": 113.8}
{"substituent": "acetamido", "molecule": "CC(=O)Nc1cc2ccc(OC(C)=O)cc2o1", "product": "CC(=O)Nc1cc2[c]cc(OC(C)=O)cc2o1 + [H]", "bond_dissociation_enthalpy_kcal_per_mol": 113.9}
{"substituent": "mercapto", "molecule": "CC(=O)Oc1ccc2cc(S)oc2c1", "product": "CC(=O)Oc1c[c]c2cc(S)oc2c1 + [H]", "bond_dissociation_enthalpy_kcal_per_mol": 113.9}
{"substituent": "ethynyl", "molecule": "C#Cc1cc2ccc(OC(C)=O)cc2o1", "product": "C#Cc1cc2[c]cc(OC(C)=O)cc2o1 + [H]", "bond_dissociation_enthalpy_kcal_per_mol": 113.9}
{"substituent": "bromo", "molecule": "CC(=O)Oc1ccc2cc(Br)oc2c1", "product": "CC(=O)Oc1c[c]c2cc(Br)oc2c1 + [H]", "bond_dissociation_enthalpy_kcal_per_mol": 114.0}
{"substituent": "formyl", "molecule": "CC(=O)Oc1ccc2cc(C=O)oc2c1", "product": "CC(=O)Oc1c[c]c2cc(C=O)oc2c1 + [H]", "bond_dissociation_enthalpy_kcal_per_mol": 114.1}
{"substituent": "cyano", "molecule": "CC(=O)Oc1ccc2cc(C#N)oc2c1", "product": "CC(=O)Oc1c[c]c2cc(C#N)oc2c1 + [H]", "bond_dissociation_enthalpy_kcal_per_mol": 114.2}
{"substituent": "nitro", "molecule": "CC(=O)Oc1ccc2cc([N+](=O)[O-])oc2c1", "product": "CC(=O)Oc1c[c]c2cc([N+](=O)[O-])oc2c1 + [H]", "bond_dissociation_enthalpy_kcal_per_mol": 114.4}

Imine formation with methylamine with CN:

{"substituent": "2-hydroxyethyl", "molecule": "COCCC(=O)C(O)CCO", "product": "CN=C(CCOC)C(O)CCO + O", "reaction_enthalpy_kcal_per_mol": -1.5}
{"substituent": "propynyl", "molecule": "CC#CC(O)C(=O)CCOC", "product": "CC#CC(O)C(CCOC)=NC + O", "reaction_enthalpy_kcal_per_mol": -1.3}
{"substituent": "fluoromethyl", "molecule": "COCCC(=O)C(O)CF", "product": "CN=C(CCOC)C(O)CF + O", "reaction_enthalpy_kcal_per_mol": -1.0}
{"substituent": "chloromethyl", "molecule": "COCCC(=O)C(O)CCl", "product": "CN=C(CCOC)C(O)CCl + O", "reaction_enthalpy_kcal_per_mol": -0.9}
{"substituent": "2-furyl", "molecule": "COCCC(=O)C(O)c1ccco1", "product": "CN=C(CCOC)C(O)c1ccco1 + O", "reaction_enthalpy_kcal_per_mol": -0.5}
{"substituent": "H", "molecule": "COCCC(=O)CO", "product": "CN=C(CO)CCOC + O", "reaction_enthalpy_kcal_per_mol": -0.4}